**Geometry and vibrations (calculated, isolated molecules, Å, at the energy minimum)**

COC(=O)/C=C/CCN, C6H11NO2:

20
COC(=O)/C=C/CCN C6H11NO2
H 1.3637 -0.6213 -1.8390
H 1.8527 1.5187 3.4798
H -0.7783 1.2472 -0.7379
H 1.1805 0.3633 4.6644
C -1.2916 -0.7209 -1.6187
H -1.3195 -1.7523 -1.2673
H -0.3894 0.3957 -3.2170
H -2.3060 -0.4243 -1.8948
O 0.2204 1.9361 1.4895
C -0.4057 -0.6411 -2.8586
C -0.7968 0.1800 -0.5370
C 0.9586 1.0002 3.8162
H -0.8464 -1.2502 -3.6470
H -0.3334 -1.2776 0.9276
H 1.5120 -1.1428 -3.3707
N 0.9162 -1.1790 -2.5553
H 0.1995 1.7342 4.0730
O 0.4781 0.1239 2.7929
C 0.1346 0.7429 1.6491
C -0.3493 -0.2327 0.6508

Harmonic vibrations (cm^-1): 35, 73, 98, 121, 154, 190, 224, 249, 306, 351, 370, 438, 506, 719, 732, 838, 853, 894, 915, 946, 992, 1019, 1058, 1119, 1132, 1174, 1186, 1197, 1222, 1256, 1313, 1340, 1346, 1378, 1427, 1478, 1481, 1496, 1508, 1522, 1658, 1712, 1780, 2980, 3039, 3065, 3083, 3100, 3146, 3149, 3179, 3198, 3504, 3592
Zero-point energy: 107.0 kcal/mol
Entropy at 298.15 K (vibrations below 60 cm^-1 counted as 60): 422.3 J/(mol K)
Rotational constants (GHz): 4.287, 0.623, 0.610

COC(=O)/C=C/CCc1ccccc1, C12H14O2:

28
COC(=O)/C=C/CCc1ccccc1 C12H14O2
H -3.5951 1.9777 -1.5196
H -3.4881 -0.0988 -0.1760
H 1.6258 0.2774 5.0170
C -2.7019 0.1324 -0.8808
O 1.0933 1.0120 3.1515
C 1.5199 -0.9794 0.2258
H -1.7890 2.4853 -3.1366
C 1.4120 0.0618 1.0523
C -2.7623 1.2985 -1.6346
C -1.6297 -0.7413 -1.0305
H 1.3816 -1.9696 0.6491
H 0.8553 1.8877 4.9491
C 1.1322 -0.1561 2.4856
C -0.6781 0.7074 -2.6872
C -0.6061 -0.4657 -1.9352
H -1.5879 -1.6469 -0.4390
H -0.1149 0.4045 4.7268
H 2.0190 0.1445 -1.5130
H 0.8842 -1.4379 -3.1142
C 0.5833 -1.3755 -2.0677
C -1.7461 1.5844 -2.5406
C 0.8477 0.8788 4.5540
H 1.5244 1.0826 0.7142
H 0.1088 0.9325 -3.3967
O 0.9618 -1.2263 3.0176
H 2.6511 -1.5009 -1.4847
C 1.7833 -0.8848 -1.2384
H 0.3155 -2.3844 -1.7485

Harmonic vibrations (cm^-1): 19, 22, 36, 84, 97, 119, 156, 179, 224, 263, 322, 344, 371, 406, 410, 476, 500, 572, 629, 710, 720, 731, 764, 780, 857, 863, 887, 918, 934, 966, 986, 1004, 1011, 1020, 1024, 1050, 1056, 1075, 1114, 1171, 1179, 1186, 1199, 1217, 1222, 1237, 1249, 1314, 1330, 1343, 1362, 1372, 1378, 1478, 1487, 1489, 1496, 1496, 1508, 1534, 1633, 1655, 1714, 1778, 3034, 3043, 3064, 3084, 3094, 3145, 3151, 3164, 3172, 3179, 3185, 3195, 3196, 3207
Zero-point energy: 146.7 kcal/mol
Entropy at 298.15 K (vibrations below 60 cm^-1 counted as 60): 491.0 J/(mol K)
Rotational constants (GHz): 1.056, 0.368, 0.311

COC(=O)/C=C/COc1ccccc1, C11H12O3:

26
COC(=O)/C=C/COc1ccccc1 C11H12O3
C -2.4363 3.7864 -1.6970
H -3.2857 2.2971 -2.9948
H 0.2981 -1.7579 -0.1580
H 2.9885 -5.1385 0.6200
H 0.0983 1.1891 1.7726
H 1.9731 -0.4931 2.0689
C -1.8564 1.4449 -1.6586
C -1.5407 4.0155 -0.6648
H -1.4103 5.0142 -0.2722
C 0.6211 0.7833 0.8994
C -0.7942 2.9713 -0.1171
C 1.0023 -1.6756 0.6551
O 1.2949 -3.9617 0.3805
H -3.0084 4.6016 -2.1146
C 1.9111 -5.1979 0.7520
C -2.5897 2.4914 -2.1911
H 1.4840 -5.9447 0.0930
H 1.6932 -5.4311 1.7910
O 2.5124 -2.9696 1.9884
H 1.3968 1.5042 0.6180
H -1.9633 0.4354 -2.0291
H -0.1033 3.1776 0.6854
C -0.9560 1.6841 -0.6197
C 1.2554 -0.5146 1.2569
O -0.2812 0.5895 -0.1661
C 1.6963 -2.9011 1.1019

Harmonic vibrations (cm^-1): 33, 40, 55, 96, 98, 156, 167, 188, 222, 237, 272, 320, 417, 420, 459, 506, 515, 622, 638, 695, 704, 751, 765, 831, 853, 859, 900, 957, 970, 978, 998, 1001, 1015, 1046, 1056, 1060, 1102, 1135, 1171, 1186, 1196, 1207, 1229, 1272, 1284, 1312, 1330, 1348, 1360, 1423, 1479, 1491, 1496, 1502, 1508, 1536, 1638, 1653, 1721, 1780, 2995, 3030, 3064, 3145, 3173, 3179, 3185, 3191, 3204, 3212, 3221, 3229
Zero-point energy: 131.6 kcal/mol
Entropy at 298.15 K (vibrations below 60 cm^-1 counted as 60): 486.1 J/(mol K)
Rotational constants (GHz): 2.379, 0.226, 0.207

COC(=O)/C=C/CSC, C6H10O2S:

19
COC(=O)/C=C/CSC C6H10O2S
H -1.9527 -0.2731 -0.3106
C -1.1466 -0.6129 0.3291
H 0.7479 -1.7945 -1.3936
C 0.6469 -2.8303 -1.0786
H -2.1570 -2.2477 1.2586
H 0.1003 4.1951 0.3662
S -1.0403 -3.1925 -0.5695
H 1.8776 4.0606 0.4837
C -0.1566 1.6067 0.0715
C -0.1485 0.2294 0.6054
H 1.3474 -3.0449 -0.2736
H 1.0342 3.6683 -1.0414
O -0.9962 2.0781 -0.6549
H 0.6868 -0.0559 1.2306
C 0.9794 3.6437 0.0437
C -1.1918 -2.0207 0.8065
H 0.8638 -3.4825 -1.9210
O 0.9158 2.2919 0.5080
H -0.4104 -2.2190 1.5401

Harmonic vibrations (cm^-1): 34, 63, 89, 102, 149, 157, 185, 228, 262, 307, 330, 400, 476, 681, 726, 736, 777, 854, 890, 947, 979, 993, 1017, 1050, 1091, 1175, 1186, 1219, 1242, 1255, 1317, 1357, 1359, 1466, 1475, 1478, 1491, 1496, 1509, 1705, 1782, 3043, 3053, 3066, 3111, 3132, 3147, 3148, 3175, 3180, 3191
Zero-point energy: 96.2 kcal/mol
Entropy at 298.15 K (vibrations below 60 cm^-1 counted as 60): 438.2 J/(mol K)
Rotational constants (GHz): 3.620, 0.514, 0.494